**Bond lengths and angles (calculated, isolated molecules, atoms numbered as in the SMILES, hydrogens last)**

O/N=C(/Cc1ccc(Cl)cc1)c1ccncc1:

| bond | length (Å) |
| --- | --- |
| O1-N2 | 1.401 |
| N2=C3 | 1.280 |
| C3-C4 | 1.505 |
| C4-C5 | 1.509 |
| C5:C6 | 1.392 |
| C6:C7 | 1.391 |
| C7:C8 | 1.387 |
| C8-Cl9 | 1.731 |
| C8:C10 | 1.390 |
| C10:C11 | 1.388 |
| C3-C12 | 1.482 |
| C12:C13 | 1.392 |
| C13:C14 | 1.388 |
| C14:N15 | 1.336 |
| N15:C16 | 1.334 |
| C16:C17 | 1.389 |
| C11:C5 | 1.395 |
| C17:C12 | 1.392 |

| angle | value (degrees) |
| --- | --- |
| O1-N2-C3 | 112.3 |
| N2-C3-C4 | 116.1 |
| N2-C3-C12 | 125.7 |
| C4-C3-C12 | 118.2 |
| C3-C4-C5 | 110.7 |
| C4-C5-C6 | 121.4 |
| C4-C5-C11 | 119.8 |
| C6-C5-C11 | 118.8 |
| C5-C6-C7 | 121.0 |
| C6-C7-C8 | 119.1 |
| C7-C8-Cl9 | 119.5 |
| C7-C8-C10 | 121.1 |
| Cl9-C8-C10 | 119.4 |
| C8-C10-C11 | 119.1 |

CC(=O)N[C@@H](C=O)CCc1ccccc1:

| bond | length (Å) |
| --- | --- |
| C1-C2 | 1.508 |
| C2=O3 | 1.220 |
| C2-N4 | 1.359 |
| N4-C5 | 1.443 |
| C5-C6 | 1.508 |
| C6=O7 | 1.208 |
| C5-C8 | 1.536 |
| C8-C9 | 1.532 |
| C9-C10 | 1.507 |
| C10:C11 | 1.397 |
| C11:C12 | 1.389 |
| C12:C13 | 1.392 |
| C13:C14 | 1.389 |
| C14:C15 | 1.393 |
| C15:C10 | 1.394 |

| angle | value (degrees) |
| --- | --- |
| C1-C2-O3 | 121.9 |
| C1-C2-N4 | 115.4 |
| O3-C2-N4 | 122.7 |
| C2-N4-C5 | 122.7 |
| N4-C5-C6 | 108.8 |
| N4-C5-C8 | 113.1 |
| C6-C5-C8 | 108.1 |
| C5-C6-O7 | 123.8 |
| C5-C8-C9 | 113.2 |
| C8-C9-C10 | 111.8 |
| C9-C10-C11 | 119.8 |
| C9-C10-C15 | 121.5 |
| C11-C10-C15 | 118.7 |
| C10-C11-C12 | 120.9 |

CC(=O)Nc1ccc(OC(C)=O)nc1:

| bond | length (Å) |
| --- | --- |
| C1-C2 | 1.509 |
| C2=O3 | 1.214 |
| C2-N4 | 1.371 |
| N4-C5 | 1.402 |
| C5:C6 | 1.395 |
| C6:C7 | 1.386 |
| C7:C8 | 1.385 |
| C8-O9 | 1.386 |
| O9-C10 | 1.367 |
| C10-C11 | 1.496 |
| C10=O12 | 1.197 |
| C8:N13 | 1.317 |
| N13:C14 | 1.330 |
| C14:C5 | 1.395 |

| angle | value (degrees) |
| --- | --- |
| C1-C2-O3 | 122.2 |
| C1-C2-N4 | 114.2 |
| O3-C2-N4 | 123.5 |
| C2-N4-C5 | 128.0 |
| N4-C5-C6 | 124.5 |
| N4-C5-C14 | 117.4 |
| C6-C5-C14 | 118.1 |
| C5-C6-C7 | 118.0 |
| C6-C7-C8 | 118.6 |
| C7-C8-O9 | 119.1 |
| C7-C8-N13 | 124.6 |
| O9-C8-N13 | 116.3 |
| C8-O9-C10 | 115.6 |
| O9-C10-C11 | 110.1 |